Electron affinities of radicals (calculated, gas phase, 298.15 K, ±2 kJ/mol)

| radical | anion | electron affinity (kJ/mol) |
| --- | --- | --- |
| COC(=O)[CH]Nc1ccccc1 | COC(=O)[CH-]Nc1ccccc1 | 129 |
| COC(=O)[CH]Nc1cccc(SC)c1 | COC(=O)[CH-]Nc1cccc(SC)c1 | 138 |
| COC(=O)[CH]Nc1cccc(S)c1 | COC(=O)[CH-]Nc1cccc(S)c1 | 144 |
| COC(=O)[CH]Nc1cccc(S(C)(=O)=O)c1 | COC(=O)[CH-]Nc1cccc(S(C)(=O)=O)c1 | 167 |
| COC(=O)C[N]c1ccccc1 | COC(=O)C[N-]c1ccccc1 | 186 |
| COC(=O)C[N]c1cccc(SC)c1 | COC(=O)C[N-]c1cccc(SC)c1 | 201 |
| COC(=O)C[N]c1cccc(S)c1 | COC(=O)C[N-]c1cccc(S)c1 | 207 |
| [CH2]S(=O)(=O)c1cccc(NCC(=O)OC)c1 | [CH2-]S(=O)(=O)c1cccc(NCC(=O)OC)c1 | 217 |
| COC(=O)CNc1cccc([S])c1 | COC(=O)CNc1cccc([S-])c1 | 224 |
| COC(=O)C[N]c1cccc(S(C)(=O)=O)c1 | COC(=O)C[N-]c1cccc(S(C)(=O)=O)c1 | 235 |